**Geometry (calculated, gas phase, Å, at the energy minimum)**

**CP(C)/C=C\c1cccc(C(F)F)c1, C11H13F2P**

Rotational constants (GHz): 1.483, 0.255, 0.241

27
C11H13F2P
C -0.3154 0.7857 -4.1907
H -0.9602 2.3281 0.5113
C 0.2351 0.8042 -0.4332
H 0.1800 1.6129 -4.6993
H -1.6055 -1.6511 1.8037
H 2.8330 -1.1623 -1.3934
F -1.6339 1.0976 -4.0989
H -1.1789 1.6815 -1.7911
C -0.6682 -0.5086 4.2996
H -0.1504 -1.8788 0.8150
C 1.3885 -0.3174 -2.7320
F -0.2127 -0.3031 -4.9984
H -0.3237 -2.7657 2.3306
H -0.4503 -1.4226 4.8504
C -0.3025 1.0547 -1.6996
C 0.2587 0.4886 -2.8367
C -0.5292 -1.8182 1.8330
C 1.3793 0.0057 -0.3415
H -1.7378 -0.4632 4.0928
H -0.3883 0.3358 4.9282
C -0.4073 1.4212 0.7343
C 1.9481 -0.5479 -1.4809
H 1.8203 -0.7609 -3.6173
P 0.3317 -0.4817 2.7596
H 1.8368 -0.1699 0.6232
H -0.9323 1.6374 2.7205
C -0.4150 0.9982 2.0108

**C=Cc1cnccc1NCn1ncc(P(C)C)c1/C=N/O, C14H18N5OP**

Rotational constants (GHz): 0.409, 0.179, 0.154

39
C14H18N5OP
H 2.5121 -0.3294 -1.8793
C -2.9356 -2.2774 -1.4304
H -3.1190 -1.7461 -2.3592
H -2.2365 1.5113 1.1956
H 4.6548 2.7695 0.3121
H 4.5683 -0.6168 2.5702
C -3.6381 -1.9937 0.9431
P 3.7515 0.5350 0.6034
H -0.9081 1.8531 -2.2334
C -2.5007 -0.1791 -0.1322
H -4.0726 -2.9854 0.8987
H -1.7755 2.3840 -0.7774
C -2.6792 -3.5880 -1.4735
N 0.6144 -0.2516 -2.6733
C 2.0699 1.1788 0.4049
H 5.6395 1.8067 1.4162
N -1.8975 0.3598 -1.2570
H -3.3810 0.4259 3.0711
C -3.2765 -0.1039 2.1327
H 2.9557 -1.1804 2.1241
C 3.5825 -0.2970 2.2330
C 1.3157 2.0507 1.2183
H -1.4719 -0.3104 -1.8783
N 0.0491 1.5590 -0.4164
H -2.6765 -4.1257 -2.4102
C -3.0157 -1.4874 -0.1947
H 4.1317 2.5392 1.9925
O 1.1818 -1.0523 -3.6673
H 3.1437 0.3592 2.9849
C 1.4962 0.0456 -1.7936
H -2.4640 -4.1480 -0.5736
N 0.1062 2.2767 0.7204
H 1.6011 2.5247 2.1424
C -1.1762 1.5903 -1.2140
N -3.7741 -1.3420 2.0995
C -2.6435 0.5198 1.0668
H 0.4439 -1.2219 -4.2576
C 1.2068 0.8837 -0.6486
C 4.6170 2.0636 1.1400

**C=Cc1cnccc1NCn1ncc(P(C)C)c1/C=N\O, C14H18N5OP**

Rotational constants (GHz): 0.422, 0.200, 0.180

39
C14H18N5OP
N -0.2013 1.7219 1.6746
C -0.5001 -0.0142 3.9192
N 0.7268 1.8916 -1.6971
C 1.0587 -2.2089 -3.5345
P -0.6037 -1.7163 -2.9298
C 0.7180 0.0048 3.0983
C -0.2198 2.4350 0.4409
H -1.9292 -1.0713 5.0508
H -1.6206 -1.4332 -0.1477
N 2.9455 -0.8642 2.7141
H 1.7320 -1.4710 4.2602
H -2.2941 -0.6600 -4.3159
N -0.1661 1.5692 -0.7436
C 0.6970 0.8872 -2.5639
C 1.7998 -0.8199 3.3967
N -2.7342 0.0631 0.4972
C -1.3341 -1.1342 -4.5134
H -1.5043 -1.9928 -5.1629
H 1.7041 -2.4215 -2.6839
H 3.9680 -0.0642 1.1204
H -0.6839 -0.4230 -5.0234
H -1.1229 3.0335 0.4088
H 0.6498 3.0788 0.3396
H -0.9577 0.9455 4.1377
H -3.7291 1.5940 0.8497
H 0.9603 -3.1198 -4.1243
O -2.8782 1.4602 0.4248
C 0.8460 0.8764 2.0015
C -1.7168 -0.3550 -0.1565
H 1.3321 0.9224 -3.4333
C -1.0536 -1.1218 4.4206
H 1.5230 -1.4403 -4.1526
C 3.0405 -0.0286 1.6778
H 2.1973 1.4757 0.4157
C 2.0427 0.8512 1.2835
C -0.7422 0.3598 -0.9774
H -1.1082 1.4179 1.9856
H -0.6464 -2.1007 4.2062
C -0.1954 -0.1270 -2.1637

**CC(=O)OC/C=C/N[N+](=O)[O-], C5H8N2O4**

Rotational constants (GHz): 3.021, 0.368, 0.363

19
C5H8N2O4
H 1.6240 -1.9372 -3.5792
H -1.7816 -1.1080 0.3111
C 0.7256 -1.4467 -3.2233
H -1.6393 0.9647 1.4819
O 1.5147 -2.0074 -1.0182
C 0.6444 -1.5788 -1.7329
O -1.6778 3.0936 2.3803
C 0.0537 -0.1832 0.8859
H 0.7544 -0.3909 -3.4864
O -0.5416 -1.1403 -1.2722
C -0.5689 0.8298 1.4887
H 1.1138 1.8767 2.2093
H -0.1572 -1.8796 -3.6865
N -0.4740 2.9997 2.5226
H -0.4075 -2.2271 0.4750
C -0.7133 -1.2322 0.1578
O 0.2882 3.8605 2.9289
H 1.1311 -0.2811 0.9164
N 0.1111 1.7873 2.2405

**CP(C)c1ccc(SC(C)(C)Oc2ncc(S(N)(=O)=O)[nH]2)nn1, C12H18N5O3PS2**

Rotational constants (GHz): 0.252, 0.147, 0.103

41
C12H18N5O3PS2
N 0.0830 -0.4954 -0.4457
C -1.2727 2.2237 1.0954
H -2.3104 3.6673 -2.4642
H -3.9501 1.2221 -1.4900
H -2.9274 1.2441 -2.9413
H 0.0741 -0.2226 -3.7924
H 1.3174 -5.4346 0.9237
S 1.8332 1.9010 3.3183
C 0.9758 -4.4328 0.6640
H 2.9394 -5.4049 -1.4875
H -2.6759 0.0146 -1.6834
N -0.2416 1.5103 1.5875
C -1.9923 1.9888 -1.1602
H -0.0749 4.4210 3.0081
H -1.6340 4.1043 -0.8776
P 0.7840 -4.3634 -1.1507
C 0.4913 -2.5678 -1.3874
H 0.0130 -4.2604 1.1396
N 0.3142 -1.8049 -0.3086
N 1.2750 0.8938 4.4919
H 0.5379 -2.6872 -3.5471
C -0.0007 0.0507 -1.6560
C -2.3297 3.4506 -1.3977
H 1.1697 1.3652 5.3785
H 0.0626 0.6302 1.1700
C 0.4140 2.3535 2.4497
C 0.1611 -0.7012 -2.8282
N -1.3552 3.4400 1.5858
H 2.6367 -4.1948 -2.7297
H 1.6837 -3.6912 1.0293
S -0.2599 1.7990 -1.7611
H 3.1497 -3.6823 -1.1061
C 2.5515 -4.4023 -1.6641
C 0.4149 -2.0416 -2.6877
H -3.3282 3.6394 -1.0069
O 2.3311 3.0958 3.9158
O 2.6349 1.0789 2.4696
H 1.8542 0.0687 4.5493
C -2.9437 1.0526 -1.8709
O -2.1183 1.6406 0.2250
C -0.2872 3.5315 2.4429

**C1CC[C@@H]2CCOC[C@@H]3CC[C@@]23CC1, C13H22O**

Rotational constants (GHz): 1.022, 0.630, 0.521

36
C13H22O
C 2.6217 1.1042 0.3422
H -1.3402 -2.4610 1.5523
H -1.8556 2.4322 0.5048
H -2.0658 -0.9586 -0.9876
C -1.9614 -1.7675 0.9857
H -0.0374 -0.7126 -2.4995
H 2.3282 1.7277 1.1931
H -3.2390 0.3055 0.3427
C 0.3679 -1.1885 -1.6054
H 0.5184 2.7964 0.1382
C 0.5129 2.1034 -0.7085
C -0.5001 -2.3918 -1.1746
C -1.4271 1.4527 0.7400
H 1.4313 -1.3601 -1.7497
H -0.7847 1.6061 1.6112
C -2.5730 0.5451 1.1781
C 0.8420 -0.6961 0.8618
C -1.3153 -1.3994 -0.3274
H 2.5196 2.5255 -1.2556
H 2.0218 0.9199 -1.7277
H 0.7904 -1.7578 1.1172
H 0.4654 -0.1679 1.7391
H -3.1665 1.0801 1.9198
C 2.3140 -0.3553 0.6466
H -2.9300 -2.2514 0.8099
O -2.1300 -0.6368 1.8295
C -0.0965 -0.4308 -0.3231
H 2.7197 -0.9724 -0.1589
H 3.7048 1.2073 0.2461
C -0.5655 1.0210 -0.4581
H 2.8585 -0.6465 1.5480
H 0.2044 2.6974 -1.5712
H 0.0620 -3.0914 -0.5566
C 1.9555 1.6526 -0.9200
H -1.0259 -2.9456 -1.9489
H -1.2244 1.0145 -1.3336